A distorted molecule: computed positions (Å) and forces (meV/Å, ±9); atoms in the order of the SMILES, hydrogens last

COCCC(=O)C(=O)CC(N)=O

Energy above the relaxed shape: 438 meV

atom x y z Fx Fy Fz
C1 -0.853 2.548 -0.624 1412 -649 -345
O2 -1.166 1.191 -0.830 -885 -239 799
C3 -0.604 0.660 -1.980 641 379 -1038
C4 -0.931 -0.819 -2.071 -1663 531 1338
C5 -0.849 -1.430 -0.677 -1736 -1521 461
O6 -1.674 -2.264 -0.261 1764 1709 -710
C7 0.336 -1.038 0.203 765 -378 -272
O8 1.417 -0.896 -0.350 -384 119 34
C9 0.107 -0.985 1.673 -2194 1474 -255
C10 1.196 -0.891 2.663 2228 368 1537
N11 2.442 -0.534 2.209 -1910 -180 -4122
O12 0.994 -1.062 3.861 -317 -27 -846
H13 0.252 2.636 -0.524 -577 222 -16
H14 -1.328 2.835 0.279 -366 343 755
H15 -1.187 3.172 -1.440 -167 183 -348
H16 -0.990 1.201 -2.858 106 -186 -1
H17 0.477 0.818 -1.941 105 -93 -152
H18 -1.997 -0.948 -2.377 910 -95 58
H19 -0.267 -1.331 -2.722 521 -396 -673
H20 -0.553 -1.797 1.940 -137 -342 90
H21 -0.576 -0.069 1.836 949 -1150 -224
H22 2.584 -0.504 1.131 -217 -100 2825
H23 3.186 -0.479 2.831 1153 27 1106